# Computed conformers of CO/C=C/C(=O)OCCC(=O)O (isolated molecules, atoms numbered as in the SMILES, hydrogens last, machine-learned potential, ±0.4 kJ/mol)

conformer: shape | energy above the lowest (kJ/mol)
1: C1-O2-C3-C4 0°; C3-C4-C5-O6 -1°; C4-C5-O7-C8 -179°; C5-O7-C8-C9 -80°; O7-C8-C9-C10 -173° | 0.00
2: C1-O2-C3-C4 0°; C3-C4-C5-O6 0°; C4-C5-O7-C8 -178°; C5-O7-C8-C9 179°; O7-C8-C9-C10 -69° | 1.03
3: C1-O2-C3-C4 0°; C3-C4-C5-O6 -178°; C4-C5-O7-C8 -179°; C5-O7-C8-C9 81°; O7-C8-C9-C10 67° | 1.56
4: C1-O2-C3-C4 -1°; C3-C4-C5-O6 -2°; C4-C5-O7-C8 -180°; C5-O7-C8-C9 178°; O7-C8-C9-C10 180° | 2.76
5: C1-O2-C3-C4 0°; C3-C4-C5-O6 179°; C4-C5-O7-C8 180°; C5-O7-C8-C9 179°; O7-C8-C9-C10 180° | 5.21